Bond strengths of O=[N+]([O-])c1cnc(C2CC2)nc1 (computed, isolated molecules, 298.15 K, machine-learned potential, ±0.5 kcal/mol)

{"bond": "C-N", "radicals_formed": "O=[N+][O-] + [c]1cnc(C2CC2)nc1", "bond_dissociation_enthalpy_kcal_per_mol": 72.3}
{"bond": "C-H", "radicals_formed": "O=[N+]([O-])c1cnc([C]2CC2)nc1 + [H] (hydrogen atom)", "bond_dissociation_enthalpy_kcal_per_mol": 102.7}
{"bond": "C-H", "radicals_formed": "O=[N+]([O-])c1[c]nc(C2CC2)nc1 + [H] (hydrogen atom)", "bond_dissociation_enthalpy_kcal_per_mol": 108.3}
{"bond": "C-H", "radicals_formed": "O=[N+]([O-])c1cnc(C2[CH]C2)nc1 + [H] (hydrogen atom)", "bond_dissociation_enthalpy_kcal_per_mol": 109.3}
{"bond": "C-C", "radicals_formed": "O=[N+]([O-])c1cn[c]nc1 + [CH]1CC1", "bond_dissociation_enthalpy_kcal_per_mol": 116.2}